Geometry, computed (isolated molecules, Å, at the energy minimum)

COC(=O)c1cncc(F)c1, C7H6FNO2

17
COC(=O)c1cncc(F)c1 C7H6FNO2
C -3.1022 1.0108 0.5596
O -1.7659 0.9222 0.0484
C -1.0564 -0.1000 0.5397
O -1.4831 -0.8888 1.3454
C 0.3207 -0.1542 -0.0192
C 0.7906 0.7592 -0.9602
N 2.0252 0.7169 -1.4661
C 2.8362 -0.2519 -1.0429
C 2.4339 -1.1964 -0.1098
F 3.2984 -2.1448 0.2687
C 1.1658 -1.1673 0.4239
H -3.0830 1.1369 1.6384
H -3.6578 0.1100 0.3144
H -3.5392 1.8772 0.0776
H 0.1485 1.5506 -1.3171
H 3.8368 -0.2881 -1.4522
H 0.8315 -1.8922 1.1514

Rotational constants (GHz): 2.705, 0.649, 0.525

[O-][N+]#Cc1ccncc1, C6H4N2O

13
[O-][N+]#Cc1ccncc1 C6H4N2O
O -1.4905 2.4704 3.1701
N -1.0675 1.7769 2.2783
C -0.6584 1.1099 1.4193
C -0.1667 0.2851 0.3634
C 1.1981 0.0246 0.2359
C 1.6191 -0.7851 -0.8098
N 0.7961 -1.3335 -1.7071
C -0.5069 -1.0749 -1.5721
C -1.0398 -0.2803 -0.5667
H 1.9085 0.4419 0.9332
H 2.6712 -1.0041 -0.9329
H -1.1603 -1.5263 -2.3065
H -2.1031 -0.1046 -0.5052

Rotational constants (GHz): 6.062, 0.855, 0.749

CC(=O)CC[C@@H](F)N=O, C5H8FNO2

17
CC(=O)CC[C@@H](F)N=O C5H8FNO2
C 1.7374 1.6963 1.1745
C 0.5109 1.1253 0.5147
O -0.1970 1.7888 -0.2113
C 0.2078 -0.3292 0.8070
C -0.9769 -0.8778 0.0303
C -0.6989 -0.9717 -1.4532
F 0.4307 -1.7163 -1.6809
N -1.8125 -1.7107 -2.1090
O -2.8058 -1.0322 -2.1980
H 2.6245 1.1991 0.7809
H 1.7993 2.7619 0.9796
H 1.7135 1.5111 2.2481
H 1.1069 -0.9181 0.6148
H 0.0210 -0.4135 1.8804
H -1.2249 -1.8760 0.3943
H -1.8486 -0.2375 0.1567
H -0.5874 0.0004 -1.9289

Rotational constants (GHz): 3.192, 0.874, 0.792

C[S@@](=O)/N=C/C=C/Oc1ccccc1, C10H11NO2S

25
C[S@@](=O)/N=C/C=C/Oc1ccccc1 C10H11NO2S
C 4.9034 2.7517 -1.1587
S 4.1366 1.4162 -2.0751
O 4.4804 0.1740 -1.3575
N 2.5536 1.9177 -1.7040
C 1.8542 1.0360 -1.0872
C 0.4733 1.2726 -0.7421
C -0.2024 0.3246 -0.0797
O -1.4761 0.5180 0.3250
C -2.2087 -0.5945 0.6881
C -3.1621 -0.4076 1.6806
C -3.9560 -1.4784 2.0667
C -3.7956 -2.7261 1.4697
C -2.8431 -2.8940 0.4732
C -2.0467 -1.8261 0.0677
H 4.6239 2.6390 -0.1135
H 4.5581 3.7009 -1.5594
H 5.9775 2.6434 -1.2848
H 2.3001 0.0786 -0.8041
H 0.0074 2.2081 -1.0153
H 0.2507 -0.6200 0.1994
H -3.2649 0.5674 2.1336
H -4.6979 -1.3390 2.8396
H -4.4133 -3.5578 1.7750
H -2.7217 -3.8551 -0.0051
H -1.3308 -1.9497 -0.7319

Rotational constants (GHz): 2.267, 0.175, 0.167

C[S@@](=O)/N=C\C=C\Oc1ccccc1, C10H11NO2S

25
C[S@@](=O)/N=C\C=C\Oc1ccccc1 C10H11NO2S
C -2.2862 3.5201 1.6731
S -0.6729 2.7566 1.5090
O -0.9030 1.3126 1.7148
N -0.5042 3.2208 -0.1008
C -0.0995 2.4183 -1.0193
C 0.2226 1.0075 -0.9587
C 0.6535 0.4264 -2.0906
O 1.0173 -0.8607 -2.2556
C 0.9350 -1.6795 -1.1311
C 2.0802 -1.9018 -0.3850
C 2.0091 -2.7481 0.7165
C 0.8046 -3.3532 1.0575
C -0.3339 -3.1168 0.2938
C -0.2742 -2.2754 -0.8110
H -2.9624 3.0182 0.9845
H -2.5978 3.3586 2.7019
H -2.2088 4.5797 1.4486
H 0.0281 2.8845 -1.9968
H 0.1102 0.4657 -0.0336
H 0.7521 0.9728 -3.0197
H 3.0030 -1.4167 -0.6686
H 2.8943 -2.9290 1.3090
H 0.7514 -4.0043 1.9177
H -1.2714 -3.5831 0.5596
H -1.1470 -2.0731 -1.4150

Rotational constants (GHz): 1.072, 0.331, 0.283

NC(=O)/C=C/C=C/CC(=O)O, C7H9NO3

20
NC(=O)/C=C/C=C/CC(=O)O C7H9NO3
N -2.5915 0.7108 -3.8226
C -2.5121 0.2861 -2.5291
O -3.4979 -0.0381 -1.8931
C -1.1342 0.2316 -1.9803
C -0.9290 -0.1320 -0.7070
C 0.3782 -0.2150 -0.0900
C 0.5573 -0.5845 1.1847
C 1.8979 -0.6954 1.8292
C 1.9743 0.0448 3.1399
O 1.0476 0.5218 3.7368
O 3.2430 0.0943 3.5963
H -3.5057 0.8534 -4.2106
H -1.7996 1.1066 -4.2898
H -0.3024 0.4902 -2.6253
H -1.7983 -0.3802 -0.1079
H 1.2382 0.0347 -0.7033
H -0.3033 -0.8172 1.8000
H 2.6913 -0.3338 1.1760
H 2.1373 -1.7387 2.0554
H 3.2088 0.5608 4.4408

Rotational constants (GHz): 4.330, 0.295, 0.285